Conformers, computed (gas phase, atoms numbered as in the SMILES, hydrogens last, ±0.004 eV)

CS(=O)(=O)c1cc(Br)cc(S(C)(=O)=O)c1:

conformer: shape, relative energy (eV)
1: C1-S2-C5-C6 95°; C9-C10-S11-C12 95°, 0.000
2: C1-S2-C5-C6 98°; C9-C10-S11-C12 98°, 0.000
3: C1-S2-C5-C6 -94°; C9-C10-S11-C12 92°, 0.051

CS(=O)(=O)c1cc(S)cc(C2CC2)c1:

1: C1-S2-C5-C6 92°; C6-C7-S8-H19 3°; C9-C10-C11-C12 -35°, 0.000
2: C1-S2-C5-C6 93°; C6-C7-S8-H19 3°; C9-C10-C11-C12 128°, 0.043
3: C1-S2-C5-C6 -93°; C6-C7-S8-H19 -5°; C9-C10-C11-C12 49°, 0.049
4: C1-S2-C5-C6 -88°; C6-C7-S8-H19 -179°; C9-C10-C11-C12 59°, 0.059

CSc1cc(C#N)cc(-c2ccccc2)c1:

1: C1-S2-C3-C4 0°; C8-C9-C10-C11 -38°, 0.000
2: C1-S2-C3-C4 180°; C8-C9-C10-C11 140°, 0.012

CSc1cc(C#N)cc(N(C)C)c1:

1: C1-S2-C3-C4 2°; C8-C9-N10-C11 -17°, 0.000
2: C1-S2-C3-C4 -123°; C8-C9-N10-C11 -165°, 0.067